## Reaction thermochemistry (computed, isolated molecules, 298.15 K, from a machine-learned potential, ±3 kJ/mol)

reaction	ΔH (kJ/mol)	Gibbs energy of reaction (kJ/mol)
CON1C=CCC1=O + hydrogen bromide (Br) = CON1CC(Br)CC1=O	-64	-19
CON1CC=CC1=O + hydrogen bromide (Br) = CON1CC(Br)CC1=O	-58	-14
CON1CC(N)CC1=O + hydrogen bromide (Br) = CON1CC(Br)CC1=O + ammonia (N)	-13	-15
CON1CC(Br)C(Cl)C1=O + hydrogen chloride (Cl) = CON1CC(Br)CC1=O + chlorine (ClCl)	109	106
CON1CC(Cl)CC1=O + hydrogen bromide (Br) = CON1CC(Br)CC1=O + hydrogen chloride (Cl)	-8	-8
O=C1CC(Br)CN1OCCl + hydrogen chloride (Cl) = CON1CC(Br)CC1=O + chlorine (ClCl)	132	128
hydrogen cyanide (C#N) + CON1CC(C)CC1=O = CON1CC(C#N)CC1=O + methane (C)	-26	-25
CON1CC(C#N)C(Cl)C1=O + hydrogen chloride (Cl) = CON1CC(C#N)CC1=O + chlorine (ClCl)	103	101
CON1C(=O)CC(C#N)C1Cl + hydrogen chloride (Cl) = CON1CC(C#N)CC1=O + chlorine (ClCl)	126	124
CON1CC(C(N)=O)CC1=O = CON1CC(C#N)CC1=O + water (O)	80	33
CNC(=O)C1CC(=O)N(OC)C1 + water (O) = CON1CC(C(=O)O)CC1=O + methylamine (CN)	30	27
O=C(O)C1CC(=O)N(OCCl)C1 + hydrogen chloride (Cl) = CON1CC(C(=O)O)CC1=O + chlorine (ClCl)	132	129
COC(=O)C1CC(=O)N(OC)C1 + water (O) = CON1CC(C(=O)O)CC1=O + methanol (CO)	22	17
CON1CC(Cl)(C(=O)O)CC1=O + hydrogen chloride (Cl) = CON1CC(C(=O)O)CC1=O + chlorine (ClCl)	108	104
CON1CCCC1=O + carbon dioxide (O=C=O) = CON1CC(C(=O)O)CC1=O	29	73
CON1CC(C)CC1=O + formic acid (O=CO) = CON1CC(C(=O)O)CC1=O + methane (C)	-31	-24
ethane (CC) + CON1CC(C(C)C)CC1=O = CON1CC(C(C)(C)C)CC1=O + methane (C)	-15	-10
CON1CC(Cl)(C(C)(C)C)CC1=O + hydrogen chloride (Cl) = CON1CC(C(C)(C)C)CC1=O + chlorine (ClCl)	123	119
isobutane (CC(C)C) + CON1CC(C)CC1=O = CON1CC(C(C)(C)C)CC1=O + methane (C)	-16	-8
CON1CC(C(C)(C)C)C(Cl)C1=O + hydrogen chloride (Cl) = CON1CC(C(C)(C)C)CC1=O + chlorine (ClCl)	110	107
NC(=O)C1CC(=O)N(OCCl)C1 + hydrogen chloride (Cl) = CON1CC(C(N)=O)CC1=O + chlorine (ClCl)	136	130
CON1CC(C)CC1=O + formamide (NC=O) = CON1CC(C(N)=O)CC1=O + methane (C)	-29	-21
CON1CC(C(=O)O)CC1=O + ammonia (N) = CON1CC(C(N)=O)CC1=O + water (O)	-5	-6
CON1C(=O)CC(C(N)=O)C1Cl + hydrogen chloride (Cl) = CON1CC(C(N)=O)CC1=O + chlorine (ClCl)	133	129
CON1CC(Cl)(C2CC2)CC1=O + hydrogen chloride (Cl) = CON1CC(C2CC2)CC1=O + chlorine (ClCl)	125	121
O=C1CC(C2CC2)CN1OCCl + hydrogen chloride (Cl) = CON1CC(C2CC2)CC1=O + chlorine (ClCl)	134	130
CON1CC(C(C)C)CC1=O = CON1CC(C2CC2)CC1=O + hydrogen ([H][H])	158	124
CCCC1CC(=O)N(OC)C1 = CON1CC(C2CC2)CC1=O + hydrogen ([H][H])	151	118